## Bond dissociation enthalpies, computed (gas phase, 298.15 K, ±0.5 kcal/mol)

### C1=CC1Oc1ccccc1

| bond | radicals formed | bond dissociation enthalpy (kcal/mol) |
| --- | --- | --- |
| C-H | [c]1ccc(OC2C=C2)cc1 + [H] | 113.6 |
| C-H | [c]1ccccc1OC1C=C1 + [H] | 112.7 |
| C-H | [c]1cccc(OC2C=C2)c1 + [H] | 112.3 |
| C-H | [C]1=CC1Oc1ccccc1 + [H] | 108.2 |
| C-H | C1=C[C]1Oc1ccccc1 + [H] | 101.7 |
| C-O | [O]C1C=C1 + [c]1ccccc1 | 91.7 |
| C-O | [CH]1C=C1 + [O]c1ccccc1 | 72.2 |

### C1=CC1c1ccccc1

| bond | radicals formed | bond dissociation enthalpy (kcal/mol) |
| --- | --- | --- |
| C-H | [c]1ccc(C2C=C2)cc1 + [H] | 112.7 |
| C-H | [c]1ccccc1C1C=C1 + [H] | 112.6 |
| C-H | [c]1cccc(C2C=C2)c1 + [H] | 112.3 |
| C-H | [C]1=CC1c1ccccc1 + [H] | 103.4 |
| C-C | [CH]1C=C1 + [c]1ccccc1 | 102.7 |
| C-H | C1=C[C]1c1ccccc1 + [H] | 90.5 |

### C1=CC1c1ccco1

| bond | radicals formed | bond dissociation enthalpy (kcal/mol) |
| --- | --- | --- |
| C-H | [c]1ccoc1C1C=C1 + [H] | 120.1 |
| C-H | [c]1ccc(C2C=C2)o1 + [H] | 119.8 |
| C-H | [c]1coc(C2C=C2)c1 + [H] | 119.5 |
| C-C | [CH]1C=C1 + [c]1ccco1 | 113.8 |
| C-H | [C]1=CC1c1ccco1 + [H] | 105.4 |
| C-H | C1=C[C]1c1ccco1 + [H] | 93.2 |

### C=C(C)C1=CC1

| bond | radicals formed | bond dissociation enthalpy (kcal/mol) |
| --- | --- | --- |
| C-C | C=[C]C + [C]1=CC1 | 114.1 |
| C-H | [CH]=C(C)C1=CC1 + [H] | 113.1 |
| C-H | C=C(C)C1=[C]C1 + [H] | 109.0 |
| C-H | C=C(C)C1=C[CH]1 + [H] | 98.8 |
| C-C | C=[C]C1=CC1 + [CH3] | 90.8 |
| C-H | [CH2]C(=C)C1=CC1 + [H] | 90.0 |

### C=C(C)C1=CC1CO

| bond | radicals formed | bond dissociation enthalpy (kcal/mol) |
| --- | --- | --- |
| C-H | [CH]=C(C)C1=CC1CO + [H] | 113.2 |
| C-C | C=[C]C + OCC1[C]=C1 | 112.9 |
| C-H | C=C(C)C1=[C]C1CO + [H] | 108.5 |
| O-H | C=C(C)C1=CC1C[O] + [H] | 104.4 |
| C-H | C=C(C)C1=C[C]1CO + [H] | 98.0 |
| C-H | C=C(C)C1=CC1[CH]O + [H] | 93.4 |
| C-C | C=[C]C1=CC1CO + [CH3] | 90.6 |
| C-O | [CH2]C1C=C1C(=C)C + [OH] | 90.3 |
| C-H | [CH2]C(=C)C1=CC1CO + [H] | 90.0 |
| C-C | C=C(C)C1=C[CH]1 + [CH2]O | 86.4 |

### C=C(C)C1=CC1F

| bond | radicals formed | bond dissociation enthalpy (kcal/mol) |
| --- | --- | --- |
| C-F | C=C(C)C1=C[CH]1 + [F] | 117.4 |
| C-C | C=[C]C + FC1[C]=C1 | 113.7 |
| C-H | [CH]=C(C)C1=CC1F + [H] | 113.2 |
| C-H | C=C(C)C1=[C]C1F + [H] | 109.2 |
| C-H | C=C(C)C1=C[C]1F + [H] | 104.2 |
| C-C | C=[C]C1=CC1F + [CH3] | 94.4 |
| C-H | [CH2]C(=C)C1=CC1F + [H] | 89.7 |

### C=C(C)C1C=C1C(F)F

| bond | radicals formed | bond dissociation enthalpy (kcal/mol) |
| --- | --- | --- |
| C-H | [CH]=C(C)C1C=C1C(F)F + [H] | 112.7 |
| C-H | C=C(C)C1[C]=C1C(F)F + [H] | 107.5 |
| C-F | C=C(C)C1C=C1[CH]F + [F] | 102.8 |
| C-C | C=[C]C + FC(F)C1=C[CH]1 | 100.8 |
| C-C | C=[C]C1C=C1C(F)F + [CH3] | 99.3 |
| C-C | C=C(C)C1[C]=C1 + F[CH]F | 97.0 |
| C-H | C=C(C)[C]1C=C1C(F)F + [H] | 92.2 |
| C-H | C=C(C)C1C=C1[C](F)F + [H] | 88.9 |
| C-H | [CH2]C(=C)C1C=C1C(F)F + [H] | 87.7 |